Computed isomers (gas phase, 298.15 K)

C18H25N3O2S (±1.4 kJ/mol):

isomer: enthalpy above the lowest of these (kJ/mol)
- CCCO[C@H]1[C@H](C(=O)Nc2ncc(C)cn2)[C@H]2C[C@@H]3SCC[C@@H]3[C@H]21: 0
- CCCO[C@H]1[C@H](C(=O)Nc2ncc(C)cn2)[C@H]2C[C@@H]3SCC[C@@H]3[C@@H]21: 82
- CCCO[C@H]1[C@H](C(=O)Nc2ncc(C)cn2)[C@@H]2C[C@@H]3SCC[C@@H]3[C@@H]21: 13
- CCCO[C@H]1[C@H](C(=O)Nc2ncc(C)cn2)[C@H]2C[C@@H]3SCC[C@H]3[C@H]21: 31

C5H9N5O3S2 (±3 kJ/mol):

- C[C@](/C=N/O)(c1nc(S)n[nH]1)S(N)(=O)=O: 150
- CC(=O)[C@H](N)NS(=O)(=O)c1nsc(N)n1: 0

C13H14ClF (±1 kJ/mol):

- FC[C@H]1CCC=C[C@@H]1c1ccc(Cl)cc1: 0
- FC[C@H]1CCC=C[C@H]1c1ccc(Cl)cc1: 2

C14H9N5 (±3 kJ/mol):

- C#Cc1cncnc1Nc1ccnc2cccnc12: 0
- N#Cc1cc(Nc2ccnnn2)c2ccccc2c1: 43

C11H12BF3O2 (±1.1 kJ/mol):

- OB(O)[C@H]1CC[C@@H]1c1ccc(C(F)(F)F)cc1: 0
- OB(O)[C@H]1CC[C@H]1c1ccc(C(F)(F)F)cc1: 4

C4H9ClN2 (±0.7 kJ/mol):

- NCC/C=N\CCl: 16
- NCC/C=N/CCl: 0

C5H2N2O3 (±1.9 kJ/mol):

- N#Cc1coc(C(=O)O)n1: 0
- C#Cc1coc([N+](=O)[O-])n1: 477
- N#Cc1cc(C(=O)O)no1: 102
- N#Cc1nc(C(=O)O)co1: 3
- N#Cc1cocc1[N+](=O)[O-]: 336
- C#Cc1nc([N+](=O)[O-])co1: 458
- N#Cc1ccc([N+](=O)[O-])o1: 342
- C#Cc1cc([N+](=O)[O-])on1: 570

C13H18OS2 (±3 kJ/mol):

- CSc1cccc(SC[C@H]2CCCCO2)c1: 36
- O[C@H](c1ccsc1)[C@H]1C[C@H]2CCC[C@@H]2CS1: 0
- COc1ccc(CSSCC2CCC2)cc1: 94